Deprotonation enthalpies of CC(C)(C)C1CCCC1=O, computed (gas phase, 298.15 K, ±0.5 kcal/mol)

{"ion_formed": "CC(C)(C)[C-]1CCCC1=O", "atom": "C", "deprotonation_enthalpy_kcal_per_mol": 363.8}
{"ion_formed": "CC(C)(C)C1CC[CH-]C1=O", "atom": "C", "deprotonation_enthalpy_kcal_per_mol": 363.9}